# Calculated conformers (isolated molecules, atoms numbered as in the SMILES, hydrogens last, machine-learned potential, ±0.4 kJ/mol)

## COc1ncc(N)c(C(=O)Nc2cnoc2)c1[C@@H](C)CF

| conformer | shape | ΔE (kJ/mol) |
| --- | --- | --- |
| 1 | C1-O2-C3-N4 -1°; C5-C6-N7-H26 18°; C6-C8-C9-O10 54°; C8-C9-N11-C12 -179°; C9-N11-C12-C13 176°; hydrogen bond N7-H···O10 2.16 Å | 0.00 |
| 2 | C1-O2-C3-N4 -1°; C5-C6-N7-H26 18°; C6-C8-C9-O10 53°; C8-C9-N11-C12 -178°; C9-N11-C12-C13 -4°; hydrogen bond N7-H···O10 2.15 Å | 5.69 |
| 3 | C1-O2-C3-N4 -1°; C5-C6-N7-H26 -179°; C6-C8-C9-O10 49°; C8-C9-N11-C12 -178°; C9-N11-C12-C13 -6°; hydrogen bond N7-H···O10 2.10 Å | 12.60 |
| 4 | C1-O2-C3-N4 1°; C5-C6-N7-H26 -146°; C6-C8-C9-O10 -57°; C8-C9-N11-C12 -178°; C9-N11-C12-C13 178°; hydrogen bond N7-H···O10 2.21 Å | 19.67 |

## NCCC(=O)c1cccc(Br)c1

| conformer | shape | ΔE (kJ/mol) |
| --- | --- | --- |
| 1 | H13-N1-C2-C3 169°; N1-C2-C3-C4 67°; C2-C3-C4-O5 3°; C3-C4-C6-C7 -179° | 0.00 |
| 2 | H13-N1-C2-C3 -74°; N1-C2-C3-C4 68°; C2-C3-C4-O5 2°; C3-C4-C6-C7 1° | 0.26 |
| 3 | H13-N1-C2-C3 61°; N1-C2-C3-C4 -66°; C2-C3-C4-O5 -3°; C3-C4-C6-C7 179° | 3.41 |
| 4 | H13-N1-C2-C3 70°; N1-C2-C3-C4 176°; C2-C3-C4-O5 -1°; C3-C4-C6-C7 -179° | 6.46 |
| 5 | H13-N1-C2-C3 173°; N1-C2-C3-C4 -176°; C2-C3-C4-O5 -1°; C3-C4-C6-C7 -1° | 6.72 |